Tautomers (computed, gas phase, 298.15 K, machine-learned potential, ±0.6 kcal/mol)

tautomer A: tautomer B, ΔH (A to B) (kcal/mol), ΔG (A to B) (kcal/mol)
- CNC(=O)C(N)c1ccc([N+](=O)[O-])cc1: CNC(O)C(=N)c1ccc([N+](=O)[O-])cc1, 21.0, 21.7
- CNC(=O)C(N)c1ccc([N+](=O)[O-])cc1: CNC(O)=C(N)c1ccc([N+](=O)[O-])cc1, 19.4, 19.9
- CNC(=O)C(N)c1ccc([N+](=O)[O-])cc1: CN=C(O)C(N)c1ccc([N+](=O)[O-])cc1, 13.8, 14.0
- CNC(=O)C(N)c1ccccc1: CNC(O)C(=N)c1ccccc1, 19.7, 20.7
- CNC(=O)C(N)c1ccccc1: CNC(O)=C(N)c1ccccc1, 20.8, 21.4
- CNC(=O)C(N)c1ccccc1: CN=C(O)C(N)c1ccccc1, 13.5, 13.8
- CNC(=O)C(N)c1cccs1: CNC(O)=C(N)c1cccs1, 17.9, 18.9
- CNC(=O)C(N)c1cccs1: CNC(O)C(=N)c1cccs1, 18.6, 19.7
- COC(=O)C(N)C(=O)NCC(=O)O: COC(=O)C(N)=C(O)NCC(=O)O, 6.7, 7.4
- COC(=O)C(N)C(=O)NCC(=O)O: COC(O)C(=N)C(O)=NC=C(O)O, 48.7, 50.0
- COC(=O)C(N)C(=O)NCC(=O)O: COC(O)C(N)C(=O)N=CC(=O)O, 34.9, 35.4
- COC(=O)C(N)C(=O)NCC(=O)O: COC(O)C(=N)C(=O)NC=C(O)O, 38.7, 40.3
- COC(=O)C(N)C(=O)NCC(C)(C)C: COC(O)=C(N)C(=O)NCC(C)(C)C, 8.9, 9.5
- COC(=O)C(N)C(=O)NCC(C)(C)C: COC(=O)C(N)C(O)=NCC(C)(C)C, 15.1, 15.0
- COC(=O)C(N)C(=O)NCC(C)(C)C: COC(=O)C(N)=C(O)NCC(C)(C)C, 6.6, 7.4
- COC(=O)C(N)C(=O)NCC(C)(C)C: COC(O)=C(N)C(O)=NCC(C)(C)C, 29.7, 29.5
- COC(=O)C(N)C(=O)NCC(C)C: COC(=O)C(N)C(O)=NCC(C)C, 13.4, 13.4
- COC(=O)C(N)C(=O)NCC(C)C: COC(O)=C(N)C(=O)NCC(C)C, 9.0, 9.7
- COC(=O)C(N)C(=O)NCC(C)C: COC(=O)C(N)=C(O)NCC(C)C, 6.5, 7.1
- COC(=O)C(N)C(=O)NCC(C)C: COC(=O)C(=N)C(O)NCC(C)C, 27.3, 27.9